Distorted molecules, computed positions (Å) and forces (eV/Å, ±0.009). Atoms in the order of the SMILES, hydrogens last

C=C(C)/C(CS)=N\O

Energy above the relaxed shape: 0.289 eV

{"atoms": ["C", "C", "C", "C", "C", "S", "N", "O", "H", "H", "H", "H", "H", "H", "H", "H", "H"],
 "positions": [[1.263, 1.039, 0.767], [0.672, -0.017, 0.26], [1.374, -1.285, -0.134], [-0.778, -0.121, 0.002], [-1.401, 0.492, -1.206], [-1.301, 2.327, -1.289], [-1.632, -0.676, 0.8], [-0.971, -1.22, 1.903], [2.365, 1.07, 0.944], [0.655, 1.873, 1.065], [1.042, -2.098, 0.445], [1.232, -1.512, -1.234], [2.494, -1.122, 0.007], [-2.431, 0.272, -1.278], [-0.88, 0.159, -2.099], [-0.011, 2.427, -1.342], [-1.72, -1.612, 2.413]],
 "forces": [[1.189, 0.855, 0.615], [-0.35, -1.782, -0.841], [2.296, 1.332, -1.706], [-1.422, 0.689, 0.858], [1.632, 0.744, -0.5], [-1.405, -0.178, 0.283], [0.795, 0.091, -0.627], [-1.107, -0.638, 1.032], [-1.131, -0.049, -0.187], [0.12, 0.338, 0.088], [-0.389, -1.017, 0.653], [-0.008, 0.184, 1.193], [-1.353, -0.448, -0.094], [-1.019, -0.362, 0.029], [-0.132, -0.253, -0.087], [1.247, -0.008, -0.076], [1.037, 0.499, -0.635]]}

Bond to hydrogen, length, relaxed length, force on H away from its neighbour:
C1–H9 1.117 1.081 -1.147
C1–H10 1.074 1.081 0.219
C3–H11 1.052 1.090 1.268
C3–H12 1.132 1.092 -1.195
C3–H13 1.141 1.088 -1.404
C5–H14 1.056 1.087 1.068
C5–H15 1.086 1.089 0.086
S6–H16 1.295 1.337 1.245
O8–H17 0.987 0.960 -1.313

CP(C)/C(=C/c1ccc(C(F)(F)F)cc1)C1CC1

Energy above the relaxed shape: 0.685 eV

{"atoms": ["C", "P", "C", "C", "C", "C", "C", "C", "C", "C", "F", "F", "F", "C", "C", "C", "C", "C", "H", "H", "H", "H", "H", "H", "H", "H", "H", "H", "H", "H", "H", "H", "H", "H"],
 "positions": [[2.807, 2.841, -0.054], [3.173, 1.049, 0.083], [3.756, 0.738, -1.635], [1.513, 0.297, -0.039], [0.399, 0.976, 0.292], [-0.987, 0.484, 0.311], [-1.861, 0.977, 1.284], [-3.18, 0.55, 1.351], [-3.65, -0.368, 0.421], [-5.061, -0.866, 0.472], [-5.666, -0.764, -0.719], [-5.806, -0.195, 1.353], [-5.116, -2.161, 0.816], [-2.804, -0.849, -0.575], [-1.408, -0.47, -0.722], [1.536, -1.15, -0.413], [2.375, -2.108, 0.399], [0.875, -2.187, 0.451], [3.75, 3.36, -0.229], [2.119, 3.061, -0.872], [2.394, 3.22, 0.879], [3.903, -0.331, -1.784], [3.054, 1.113, -2.38], [4.718, 1.23, -1.77], [0.504, 2.005, 0.62], [-1.496, 1.699, 2.003], [-3.84, 0.93, 2.116], [-3.182, -1.545, -1.312], [-0.841, -0.791, -1.414], [1.528, -1.347, -1.478], [2.911, -2.883, -0.127], [2.88, -1.705, 1.264], [0.39, -1.836, 1.35], [0.387, -3.017, -0.036]],
 "forces": [[-0.008, 0.001, -0.001], [-0.007, -0.006, -0.006], [0.035, -0.024, 0.006], [0.041, 0.001, 0.0], [-0.038, 0.165, 0.188], [0.526, -1.305, -1.921], [-0.099, -0.284, -0.34], [-0.016, 0.014, 0.031], [0.485, 0.1, -0.1], [0.008, -0.073, -0.083], [-0.014, 0.007, -0.007], [0.013, 0.025, 0.015], [-0.003, -0.01, 0.011], [2.229, -0.088, -1.162], [-6.923, 3.742, 8.144], [0.028, -0.004, 0.063], [-0.042, 0.009, -0.013], [0.026, -0.002, 0.002], [-0.002, 0.0, -0.002], [0.004, -0.001, 0.006], [0.004, -0.001, -0.003], [-0.006, 0.024, 0.006], [-0.014, 0.007, -0.014], [-0.014, -0.007, -0.001], [0.046, 0.017, 0.01], [0.047, -0.027, -0.045], [-0.001, 0.012, 0.009], [-0.234, -0.056, 0.051], [3.92, -2.218, -4.792], [0.0, -0.006, -0.035], [0.006, -0.004, -0.009], [0.004, 0.003, -0.002], [-0.004, -0.003, -0.012], [0.002, -0.008, 0.003]]}

Bond to hydrogen, length, relaxed length, force on H away from its neighbour:
C1–H19 1.091 1.091 -0.001
C1–H20 1.091 1.091 -0.007
C1–H21 1.088 1.088 -0.004
C3–H22 1.089 1.089 -0.025
C3–H23 1.090 1.090 0.021
C3–H24 1.089 1.089 -0.015
C5–H25 1.085 1.085 0.024
C7–H26 1.082 1.082 -0.032
C8–H27 1.079 1.079 0.011
C14–H28 1.082 1.082 0.083
C15–H29 0.950 1.079 6.576
C16–H30 1.083 1.083 0.036
C17–H31 1.079 1.079 0.010
C17–H32 1.080 1.080 0.001
C18–H33 1.080 1.080 -0.009
C18–H34 1.079 1.079 0.004